Relaxed molecules, computed positions (bohr). Atoms in no particular order

21
C7H12O2
H -1.620 -3.245 -0.013
H 5.842 0.426 2.567
C -2.886 -1.651 -0.417
H -4.801 -2.411 -0.587
H -4.208 -2.956 -4.997
H 1.895 -0.903 0.265
H 1.149 3.042 -2.105
C -0.618 1.339 2.445
H -4.524 0.814 2.548
O -2.158 -0.508 -2.728
H -1.031 -3.866 -4.408
C -2.282 -2.252 -4.739
C 1.963 0.848 1.365
H 3.591 -0.852 4.689
C 2.519 2.921 -0.542
H -1.686 -1.271 -6.439
C 3.983 0.701 3.400
H 4.043 2.453 4.477
C -2.764 0.268 1.664
O 4.286 4.354 -0.384
H -0.694 2.746 3.935

Bonds of each atom but hydrogen, with their lengths:
C3: H1 2.075, H4 2.067, O10 2.679, C19 2.833
C8: C13 2.841, C19 2.522, H21 2.051
O10: C3 2.679, C12 2.665
C12: H5 2.067, O10 2.665, H11 2.069, H16 2.051
C13: H6 2.069, C8 2.841, C15 2.871, C17 2.871
C15: H7 2.082, C13 2.871, O20 2.281
C17: H2 2.056, C13 2.871, H14 2.056, H18 2.057
C19: C3 2.833, C8 2.522, H9 2.044
O20: C15 2.281

Double bonds: C8=C19, C15=O20

C13 [C@H]: H6, C17, C15 anticlockwise seen from C8
C19=C8 Z: C3 and C13 on the same side

SMILES: COC/C=C\[C@H](C)C=O

Atoms in the order of the SMILES: C12, O10, C3, C19, C8, C13, C17, C15, O20

23
C7H11F3O2
C -0.381 -1.159 0.921
H 0.983 5.127 -4.016
C -0.752 1.665 1.401
H 0.910 2.430 2.356
C 1.210 4.250 -2.136
H -0.180 -2.127 2.729
O 0.170 -5.492 -2.404
H -2.064 -1.925 0.009
H 3.620 -0.937 0.164
H 1.743 -0.881 -2.568
O 3.243 4.249 -1.104
H -2.427 4.777 -0.720
F -3.199 4.540 3.777
H 0.355 -7.282 -2.592
H 2.461 -5.478 0.783
F -2.618 0.846 5.371
H -2.095 2.010 -2.471
C 1.927 -1.737 -0.700
C -2.930 2.087 3.192
C -1.174 3.163 -1.028
C 2.297 -4.549 -1.057
F -5.140 1.324 2.210
H 4.037 -4.899 -2.113

Bonds of each atom but hydrogen, with their lengths:
C1: C3 2.888, H6 2.061, H8 2.062, C18 2.879
C3: C1 2.888, H4 2.064, C19 2.851, C20 2.885
C5: H2 2.087, O11 2.280, C20 2.845
O7: H14 1.809, C21 2.688
O11: C5 2.280
F13: C19 2.536
F16: C19 2.527
C18: C1 2.879, H9 2.062, H10 2.063, C21 2.859
C19: C3 2.851, F13 2.536, F16 2.527, F22 2.536
C20: C3 2.885, C5 2.845, H12 2.066, H17 2.064
C21: O7 2.688, H15 2.068, C18 2.859, H23 2.065
F22: C19 2.536

Double bond: C5=O11

C3 [C@H]: H4, C1, C19 anticlockwise seen from C20

SMILES: O=CC[C@H](CCCO)C(F)(F)F

Atoms in the order of the SMILES: O11, C5, C20, C3, C1, C18, C21, O7, C19, F16, F13, F22

23
C6H13O3P
C -1.408 2.212 2.530
H -5.445 1.633 2.213
H -3.677 0.058 -0.137
H -0.168 -4.618 -7.572
C -1.496 2.994 5.296
H -3.722 -1.115 2.980
O 2.148 0.045 -6.525
H 0.104 4.195 5.790
H 5.942 -2.949 -6.038
C -3.697 0.609 1.846
H -1.432 3.921 1.365
C 1.425 0.281 -0.774
H 1.484 1.906 -2.029
H 1.095 -0.969 3.041
O -0.074 -4.282 -5.788
C 1.062 0.800 1.974
H -1.443 1.329 6.515
H 1.593 -3.706 -0.654
P 2.082 -2.318 -5.100
H -3.229 4.026 5.718
H 2.642 1.953 2.640
C 1.649 -2.013 -1.804
O 4.563 -3.996 -5.491

Bonds of each atom but hydrogen, with their lengths:
C1: C5 2.876, C10 2.877, H11 2.068, C16 2.899
C5: C1 2.876, H8 2.061, H17 2.064, H20 2.061
O7: P19 2.760
C10: C1 2.877, H2 2.059, H3 2.058, H6 2.064
C12: H13 2.054, C16 2.820, C22 2.525
O15: H4 1.818, P19 2.996
C16: C1 2.899, C12 2.820, H14 2.066, H21 2.066
P19: O7 2.760, O15 2.996, C22 3.338, O23 3.021
C22: C12 2.525, H18 2.047, P19 3.338
O23: H9 1.816, P19 3.021

Double bonds: O7=P19, C12=C22

C12=C22 E: C16 and P19 on opposite sides

SMILES: CC(C)C/C=C/P(=O)(O)O

Atoms in the order of the SMILES: C10, C1, C5, C16, C12, C22, P19, O7, O23, O15

30
C11H17NO
N -3.343 2.263 0.081
H -1.916 0.207 -4.292
H 1.680 -4.149 3.198
H 0.801 1.114 -2.588
H 9.963 -0.171 0.660
H -1.809 -0.991 3.691
H 0.873 0.384 2.255
C -5.458 2.622 1.490
C -0.711 -0.295 -2.698
H 9.063 1.440 -2.113
H -8.286 5.462 1.590
C -2.245 -0.226 -0.266
H 2.713 -5.651 -1.157
C -6.255 5.335 1.863
H -3.832 -1.538 -0.417
C 8.420 0.837 -0.255
C 0.453 -2.898 -3.103
H 8.010 2.519 0.857
C 4.351 -2.114 -0.641
H -5.303 6.641 0.594
H -5.844 5.871 3.808
C 2.090 -3.708 -0.848
C -0.636 -1.007 1.997
H -2.358 3.779 -0.496
H -0.999 -5.012 1.428
C 6.186 -0.770 -0.463
O -6.638 0.868 2.409
H 1.579 -2.914 -4.827
H -1.055 -4.289 -3.334
C 0.513 -3.614 1.586

Bonds of each atom but hydrogen, with their lengths:
N1: C8 2.567, C12 2.742, H24 1.898
C8: N1 2.567, C14 2.852, O27 2.305
C9: H2 2.060, H4 2.070, C12 2.876, C17 2.880
C12: N1 2.742, C9 2.876, H15 2.065, C23 2.884
C14: C8 2.852, H11 2.053, H20 2.055, H21 2.059
C16: H5 2.058, H10 2.057, H18 2.058, C26 2.760
C17: C9 2.880, C22 2.902, H28 2.059, H29 2.065
C19: C22 2.774, C26 2.282
C22: H13 2.064, C17 2.902, C19 2.774, C30 2.902
C23: H6 2.061, H7 2.068, C12 2.884, C30 2.878
C26: C16 2.760, C19 2.282
O27: C8 2.305
C30: H3 2.061, C22 2.902, C23 2.878, H25 2.065

Double bond: C8=O27
Triple bond: C19#C26

C12 [C@H]: H15, N1, C23 anticlockwise seen from C9

SMILES: CC#C[C@@H]1CC[C@H](NC(C)=O)CC1

Atoms in the order of the SMILES: C16, C26, C19, C22, C17, C9, C12, N1, C8, C14, O27, C23, C30

17
C5H9NO2
H 3.702 2.141 -1.094
O 2.593 2.685 4.149
O -1.703 0.250 -2.059
C -4.250 0.819 -1.507
H 2.840 -3.475 -0.186
H 5.535 0.082 0.778
H -4.415 2.045 0.147
C 3.623 0.524 0.178
C 2.026 1.278 2.440
H -5.016 1.804 -3.135
H -1.645 -2.974 0.078
N -0.241 0.040 2.197
H 2.314 -1.794 -3.031
C -0.544 -1.244 -0.179
C 2.187 -1.695 -0.986
H -1.663 0.419 3.396
H -5.340 -0.907 -1.181

Bonds of each atom but hydrogen, with their lengths:
O2: C9 2.285
O3: C4 2.668, C14 2.666
C4: O3 2.668, H7 2.065, H10 2.051, H17 2.067
C8: H1 2.059, H6 2.052, C9 2.870, C15 2.888
C9: O2 2.285, C8 2.870, N12 2.594
N12: C9 2.594, C14 2.718, H16 1.898
C14: O3 2.666, H11 2.067, N12 2.718, C15 2.883
C15: H5 2.058, C8 2.888, H13 2.051, C14 2.883

Double bond: O2=C9

SMILES: CO[C@H]1CCC(=O)N1

Atoms in the order of the SMILES: C4, O3, C14, C15, C8, C9, O2, N12

9
C2H5BrS
H 1.137 -3.113 -0.244
C -0.385 -2.409 0.947
H -1.655 -3.953 1.410
H -0.630 3.671 -2.458
H 1.818 1.376 -2.138
C 0.156 2.202 -1.266
S -2.228 -0.081 -0.703
Br 1.410 3.914 1.775
H 0.377 -1.608 2.679

Bonds of each atom but hydrogen, with their lengths:
C2: H1 2.057, H3 2.052, S7 3.397, H9 2.055
C6: H4 2.049, H5 2.051, S7 3.349, Br8 3.708
S7: C2 3.397, C6 3.349
Br8: C6 3.708

SMILES: CSCBr

Atoms in the order of the SMILES: C2, S7, C6, Br8

19
C7H9NOS
C 2.153 -3.616 -5.700
H -1.634 1.436 -1.841
H 3.346 3.050 -0.190
H 3.942 -4.592 -5.976
H -5.284 0.839 2.706
S -1.251 -1.242 2.802
H 0.694 -5.028 -5.373
C -4.162 -0.097 4.146
H 3.764 0.479 1.896
H -3.791 1.175 5.715
C 2.578 1.228 0.389
C 2.322 -1.889 -3.557
C -0.105 1.700 1.415
N 0.108 5.122 5.005
H 1.699 -2.598 -7.428
H -5.166 -1.754 4.829
C 2.500 -0.496 -1.763
O -1.714 2.638 -0.470
C 0.002 3.646 3.398

Bonds of each atom but hydrogen, with their lengths:
C1: H4 2.057, H7 2.057, C12 2.757, H15 2.056
S6: C8 3.405, C13 3.449
C8: H5 2.051, S6 3.405, H10 2.054, H16 2.054
C11: H3 2.060, H9 2.059, C13 2.911, C17 2.759
C12: C1 2.757, C17 2.278
C13: S6 3.449, C11 2.911, O18 2.650, C19 2.780
N14: C19 2.185
C17: C11 2.759, C12 2.278
O18: H2 1.825, C13 2.650
C19: C13 2.780, N14 2.185

Triple bonds: C12#C17, N14#C19

SMILES: CC#CC[C@](O)(C#N)SC

Atoms in the order of the SMILES: C1, C12, C17, C11, C13, O18, C19, N14, S6, C8

11
C2H3F3N2S
C 1.042 -1.093 0.826
F -2.479 4.259 -0.404
N -0.790 0.396 -0.119
F 0.055 3.068 -3.384
C -0.357 2.927 -0.868
H -2.479 -0.378 -0.539
N 0.212 -3.482 1.557
H 1.527 -4.823 1.188
F -1.978 -4.243 0.215
H 1.246 3.724 0.127
S 3.998 -0.353 1.405

Bonds of each atom but hydrogen, with their lengths:
C1: N3 2.543, N7 2.633, S11 3.102
F2: C5 2.548
N3: C1 2.543, C5 2.675, H6 1.905
F4: C5 2.553
C5: F2 2.548, N3 2.675, F4 2.553, H10 2.048
N7: C1 2.633, H8 1.914, F9 2.679
F9: N7 2.679
S11: C1 3.102

Double bond: C1=S11

SMILES: FNC(=S)NC(F)F

Atoms in the order of the SMILES: F9, N7, C1, S11, N3, C5, F4, F2